## Enthalpies of isomers of C7H11FSi, calculated (isolated molecules, 298.15 K, ±0.4 kcal/mol)

isomer: ΔH relative to the lowest isomer listed (kcal/mol)
FC[C@H]1C=C[C@@H]([SiH3])C=C1: 0.0
FC/C=C/C=C/C=C/[SiH3]: 13.5